Computed positions (Å), a relaxed molecule. Atoms in no particular order

atom x y z
N1 -0.113 0.344 -0.685
H2 1.086 1.633 1.329
C3 0.804 -0.415 -1.322
H4 0.321 0.737 2.649
H5 1.327 -0.304 -3.474
C6 0.762 0.025 -2.621
H7 -1.277 1.105 0.774
C8 0.654 0.676 1.614
H9 1.429 -0.088 1.554
C10 -1.137 -1.019 1.066
N11 -0.690 1.204 -1.537
H12 1.385 -1.169 -0.825
C13 -0.520 0.325 0.716
H14 -0.400 -1.817 0.978
N15 -0.162 1.015 -2.714
H16 -1.498 -1.005 2.093
H17 -1.973 -1.245 0.406

Bonds of each atom but hydrogen, with their lengths:
N1: C3 1.350, N11 1.341, C13 1.459
C3: N1 1.350, C6 1.372, H12 1.074
C6: C3 1.372, H5 1.075, N15 1.357
C8: H2 1.088, H4 1.089, H9 1.090, C13 1.519
C10: C13 1.520, H14 1.090, H16 1.089, H17 1.089
N11: N1 1.341, N15 1.304
C13: N1 1.459, H7 1.088, C8 1.519, C10 1.520
N15: C6 1.357, N11 1.304

Aromatic bonds: N1:C3, N1:N11, C3:C6, C6:N15, N11:N15

SMILES: CC(C)n1ccnn1

Atoms in the order of the SMILES: C10, C13, C8, N1, C3, C6, N15, N11